Geometry (calculated, gas phase, Å, at the energy minimum):

19
C6H7F3O3
H 2.97 -0.25 1.61
H 2.83 1.09 -0.44
F -3.12 -0.65 -0.44
C -2.66 0.51 -0.93
O 0.15 -2.28 0.35
F -2.78 1.41 0.05
H -0.74 0.23 0.60
C -0.45 -0.07 -0.40
C -0.41 -1.60 -0.48
C 0.88 0.51 -0.78
H 0.83 -1.08 1.73
H -0.90 -2.04 -1.36
F -3.42 0.87 -1.94
H 2.28 1.31 2.00
C 2.08 0.38 1.48
O -1.40 0.41 -1.37
O 0.96 -0.20 2.10
C 1.94 0.68 0.02
H 0.96 0.77 -1.83

Structure: O=C[C@@H](/C=C\CO)OC(F)(F)F

14
C5H6Cl2O
C 1.03 -0.02 0.07
C -0.45 -0.08 -0.19
C -1.26 0.45 0.98
H -2.32 0.48 0.73
H -0.94 1.45 1.26
H -0.73 -1.12 -0.38
H 1.44 -2.09 -0.19
H -0.25 0.33 -2.36
H 1.46 0.95 0.30
C 1.81 -1.10 0.02
C -0.75 0.70 -1.45
O -1.46 1.68 -1.48
Cl 3.51 -1.03 0.30
Cl -1.08 -0.59 2.41

Structure: O=C[C@@H](/C=C/Cl)CCl